Electron affinities of radicals, computed (gas phase, 298.15 K, machine-learned potential, ±0.02 eV)

{"radical": "[CH2]S(=O)(=O)CC(=O)NCc1ccccc1", "anion": "[CH2-]S(=O)(=O)CC(=O)NCc1ccccc1", "electron_affinity_ev": 2.760}
{"radical": "[CH2]S(=O)(=O)CC(=O)NCO", "anion": "[CH2-]S(=O)(=O)CC(=O)NCO", "electron_affinity_ev": 2.789}
{"radical": "CS(=O)(=O)CC(=O)NC[O]", "anion": "CS(=O)(=O)CC(=O)NC[O-]", "electron_affinity_ev": 2.872}
{"radical": "CS(=O)(=O)[CH]C(=O)NCc1ccccc1", "anion": "CS(=O)(=O)[CH-]C(=O)NCc1ccccc1", "electron_affinity_ev": 3.112}
{"radical": "CS(=O)(=O)[CH]C(=O)NCO", "anion": "CS(=O)(=O)[CH-]C(=O)NCO", "electron_affinity_ev": 3.315}
{"radical": "CS(=O)(=O)CC(=O)[N]Cc1ccccc1", "anion": "CS(=O)(=O)CC(=O)[N-]Cc1ccccc1", "electron_affinity_ev": 3.502}
{"radical": "CS(=O)(=O)CC(=O)[N]CO", "anion": "CS(=O)(=O)CC(=O)[N-]CO", "electron_affinity_ev": 3.694}